**Computed bond dissociation enthalpy by substituent (gas phase, 298.15 K, ±0.02 eV)**

| substituent | molecule | product | bond dissociation enthalpy (eV) |
| --- | --- | --- | --- |
| methylsulfonyl | CS(=O)(=O)C(N)C(=O)NCO | CS(=O)(=O)[C](N)C(=O)NCO + [H] | 3.770 |
| vinyl | C=CC(N)C(=O)NCO | C=C[C](N)C(=O)NCO + [H] | 3.229 |
| methoxycarbonyl | COC(=O)C(N)C(=O)NCO | COC(=O)[C](N)C(=O)NCO + [H] | 3.150 |
| cyano | N#CC(N)C(=O)NCO | N#C[C](N)C(=O)NCO + [H] | 3.529 |
| formyl | NC(C=O)C(=O)NCO | N[C](C=O)C(=O)NCO + [H] | 3.105 |
| methoxy | COC(N)C(=O)NCO | CO[C](N)C(=O)NCO + [H] | 3.634 |
| H | NCC(=O)NCO | N[CH]C(=O)NCO + [H] | 3.726 |
| acetamido | CC(=O)NC(N)C(=O)NCO | CC(=O)N[C](N)C(=O)NCO + [H] | 3.595 |
| mercapto | NC(S)C(=O)NCO | N[C](S)C(=O)NCO + [H] | 3.433 |
| bromo | NC(Br)C(=O)NCO | N[C](Br)C(=O)NCO + [H] | 3.692 |
| carbamoyl | NC(=O)C(N)C(=O)NCO | N[C](C(N)=O)C(=O)NCO + [H] | 3.420 |
| acetyl | CC(=O)C(N)C(=O)NCO | CC(=O)[C](N)C(=O)NCO + [H] | 3.413 |

| substituent | molecule | product | bond dissociation enthalpy (eV) |
| --- | --- | --- | --- |
| chloro | O=C(CBr)C(O)Cl | O=[C]C(O)Cl + [CH2]Br | 3.712 |
| H | O=C(CO)CBr | O=[C]CO + [CH2]Br | 3.598 |
| methylthio | CSC(O)C(=O)CBr | CSC(O)[C]=O + [CH2]Br | 3.685 |
| aminomethyl | NCC(O)C(=O)CBr | NCC(O)[C]=O + [CH2]Br | 3.658 |
| benzyl | O=C(CBr)C(O)Cc1ccccc1 | O=[C]C(O)Cc1ccccc1 + [CH2]Br | 3.616 |
| 2-thienyl | O=C(CBr)C(O)c1cccs1 | O=[C]C(O)c1cccs1 + [CH2]Br | 3.707 |

| substituent | molecule | product | bond dissociation enthalpy (eV) |
| --- | --- | --- | --- |
| methylthio | CSc1cccc(CCCO)c1 | CSc1[c]ccc(CCCO)c1 + [H] | 4.872 |
| phenyl | OCCCc1cccc(-c2ccccc2)c1 | OCCCc1cc[c]c(-c2ccccc2)c1 + [H] | 4.887 |
| methylsulfonyl | CS(=O)(=O)c1cccc(CCCO)c1 | CS(=O)(=O)c1[c]ccc(CCCO)c1 + [H] | 4.981 |
| tert-butyl | CC(C)(C)c1cccc(CCCO)c1 | CC(C)(C)c1[c]ccc(CCCO)c1 + [H] | 4.836 |
| dimethylamino | CN(C)c1cccc(CCCO)c1 | CN(C)c1[c]ccc(CCCO)c1 + [H] | 4.828 |
| mercapto | OCCCc1cccc(S)c1 | OCCCc1cc[c]c(S)c1 + [H] | 4.902 |
| aminomethyl | NCc1cccc(CCCO)c1 | NCc1[c]ccc(CCCO)c1 + [H] | 4.886 |
| cyclopropyl | OCCCc1cccc(C2CC2)c1 | OCCCc1cc[c]c(C2CC2)c1 + [H] | 4.877 |
| cyano | N#Cc1cccc(CCCO)c1 | N#Cc1[c]ccc(CCCO)c1 + [H] | 4.973 |
| fluoro | OCCCc1cccc(F)c1 | OCCCc1cc[c]c(F)c1 + [H] | 5.003 |
| benzyl | OCCCc1cccc(Cc2ccccc2)c1 | OCCCc1cc[c]c(Cc2ccccc2)c1 + [H] | 4.890 |
| hydroxymethyl | OCCCc1cccc(CO)c1 | OCCCc1cc[c]c(CO)c1 + [H] | 4.896 |